Tautomers (calculated, gas phase, 298.15 K, machine-learned potential, ±3 kJ/mol):

tautomer A: tautomer B, ΔH (A to B) (kJ/mol), ΔG (A to B) (kJ/mol)
NC(=O)CC(=O)C=CCc1ccccc1: NC(O)=CC(=O)CC=Cc1ccccc1, 12.7, 15.2
NC(=O)CC(=O)C=CCc1ccccc1: N=C(O)C=C(O)CC=Cc1ccccc1, 64.2, 66.6
NC(=O)CC(=O)C=CCc1ccccc1: N=C(O)CC(O)=CC=Cc1ccccc1, 70.5, 71.9
NC(=O)CC(=O)C=CCc1ccccc1: NC(=O)C=C(O)C=CCc1ccccc1, -10.6, -11.5